Calculated positions (nm), relaxed molecules. Atoms in no particular order

atom	x (nm)	y (nm)	z (nm)
H1	-0.0047	-0.0699	0.2451
C2	-0.1202	0.2478	-0.1716
H3	-0.1648	-0.0100	-0.1744
C4	-0.0166	0.1430	-0.2175
H5	0.2601	-0.2063	0.0549
H6	0.0535	-0.1438	0.4047
H7	0.2028	-0.2915	0.2843
H8	0.0832	0.1674	-0.1815
C9	0.0703	-0.1316	0.0081
H10	-0.0864	0.3503	-0.1587
C11	-0.0014	-0.0543	-0.0508
H12	0.1349	-0.3272	0.0454
C13	0.0585	-0.1406	0.2969
H14	-0.2082	0.2470	-0.2357
H15	-0.0118	0.1168	-0.3229
C16	-0.1426	0.1629	-0.0447
C17	0.1403	-0.2214	0.2300
H18	-0.2435	0.1533	-0.0053
C19	0.1556	-0.2257	0.0803
H20	-0.0749	0.1925	0.0352
C21	-0.0843	0.0415	-0.1218

Bonds of each atom but hydrogen, with their lengths:
C2: C4 0.1543, H10 0.1087, H14 0.1089, C16 0.1543
C4: C2 0.1543, H8 0.1089, H15 0.1087, C21 0.1551
C9: C11 0.1208, C19 0.1461
C11: C9 0.1208, C21 0.1452
C13: H1 0.1081, H6 0.1080, C17 0.1330
C16: C2 0.1543, H18 0.1087, H20 0.1088, C21 0.1552
C17: H7 0.1085, C13 0.1330, C19 0.1505
C19: H5 0.1093, C9 0.1461, H12 0.1093, C17 0.1505
C21: H3 0.1091, C4 0.1551, C11 0.1452, C16 0.1552

Double bond: C13=C17
Triple bond: C9#C11

SMILES: C=CCC#CC1CCC1

Atoms in the order of the SMILES: C13, C17, C19, C9, C11, C21, C4, C2, C16

---

atom	x (nm)	y (nm)	z (nm)
H1	0.0911	0.0535	-0.0486
C2	-0.0923	0.1763	-0.2104
C3	0.0345	-0.1076	0.1777
H4	0.2194	-0.4390	0.1421
H5	-0.2469	0.3221	-0.1633
H6	0.1562	-0.1609	0.0166
H7	-0.1298	0.3702	-0.2878
C8	0.1320	-0.1800	0.1208
H9	-0.0295	-0.0641	-0.0953
N10	-0.0995	0.1325	-0.0823
H11	0.1680	-0.3233	0.3482
Si12	0.2271	-0.3103	0.2138
H13	-0.1636	0.1717	-0.0154
C14	-0.0142	0.0268	-0.0366
H15	-0.2535	0.2513	-0.3259
H16	0.0059	-0.1221	0.2813
O17	-0.0139	0.1279	-0.2902
C18	-0.1873	0.2873	-0.2474
C19	-0.0433	-0.0020	0.1090
O20	-0.1290	0.0601	0.1690
H21	0.3688	-0.2707	0.2246

Bonds of each atom but hydrogen, with their lengths:
C2: N10 0.1356, O17 0.1219, C18 0.1507
C3: C8 0.1341, H16 0.1084, C19 0.1481
C8: C3 0.1341, H6 0.1087, Si12 0.1862
N10: C2 0.1356, H13 0.1006, C14 0.1433
Si12: H4 0.1475, C8 0.1862, H11 0.1474, H21 0.1475
C14: H1 0.1093, H9 0.1093, N10 0.1433, C19 0.1512
O17: C2 0.1219
C18: C2 0.1507, H5 0.1088, H7 0.1087, H15 0.1088
C19: C3 0.1481, C14 0.1512, O20 0.1217
O20: C19 0.1217

Double bonds: C2=O17, C3=C8, C19=O20

C3=C8 E: C19 and Si12 on opposite sides

SMILES: CC(=O)NCC(=O)/C=C/[SiH3]

Atoms in the order of the SMILES: C18, C2, O17, N10, C14, C19, O20, C3, C8, Si12

---

atom	x (nm)	y (nm)	z (nm)
H1	-0.0511	-0.0279	-0.2044
C2	0.1763	-0.1028	0.1082
H3	0.5205	0.0954	0.1428
C4	-0.1017	0.1103	-0.0401
C5	0.2474	0.1273	0.1137
C6	0.1259	0.1639	0.0550
C7	-0.2639	-0.0354	-0.1558
C8	-0.3359	0.0472	-0.0506
H9	-0.2699	-0.2677	-0.2774
H10	-0.1009	-0.2335	-0.2347
H11	-0.1923	-0.3548	-0.1433
H12	-0.0980	0.2178	-0.0579
C13	-0.1316	0.0392	-0.1753
C14	0.0566	-0.0646	0.0505
O15	0.3871	-0.0540	0.1967
H16	0.3198	0.2038	0.1373
C17	0.4852	0.0417	0.2309
H18	-0.1427	0.1128	-0.2550
H19	0.1976	-0.2064	0.1299
C20	-0.2244	0.0793	0.0486
C21	-0.1992	-0.2591	-0.1943
H22	-0.3205	-0.0456	-0.2490
H23	-0.4198	-0.0067	-0.0071
H24	0.1074	0.2686	0.0346
H25	0.5674	-0.0138	0.2749
H26	0.4466	0.1133	0.3038
H27	-0.2042	-0.0084	0.1100
H28	-0.2482	0.1621	0.1153
O29	-0.2441	-0.1648	-0.0998
H30	-0.3732	0.1388	-0.0971
C31	0.2726	-0.0066	0.1402
H32	-0.0176	-0.1398	0.0266
C33	0.0291	0.0701	0.0225

Bonds of each atom but hydrogen, with their lengths:
C2: C14 0.1383, H19 0.1080, C31 0.1398
C4: H12 0.1090, C13 0.1557, C20 0.1545, C33 0.1505
C5: C6 0.1398, H16 0.1079, C31 0.1388
C6: C5 0.1398, H24 0.1083, C33 0.1387
C7: C8 0.1519, C13 0.1531, H22 0.1095, O29 0.1424
C8: C7 0.1519, C20 0.1527, H23 0.1088, H30 0.1093
C13: H1 0.1088, C4 0.1557, C7 0.1531, H18 0.1091
C14: C2 0.1383, H32 0.1083, C33 0.1403
O15: C17 0.1413, C31 0.1362
C17: H3 0.1090, O15 0.1413, H25 0.1085, H26 0.1092
C20: C4 0.1545, C8 0.1527, H27 0.1089, H28 0.1090
C21: H9 0.1094, H10 0.1093, H11 0.1087, O29 0.1409
O29: C7 0.1424, C21 0.1409
C31: C2 0.1398, C5 0.1388, O15 0.1362
C33: C4 0.1505, C6 0.1387, C14 0.1403

Aromatic bonds: C2:C14, C2:C31, C5:C6, C5:C31, C6:C33, C14:C33

C7 [C@H]: H22, O29, C13 anticlockwise seen from C8

SMILES: COc1ccc([C@@H]2CC[C@H](OC)C2)cc1

Atoms in the order of the SMILES: C17, O15, C31, C5, C6, C33, C4, C20, C8, C7, O29, C21, C13, C14, C2

---

atom	x (nm)	y (nm)	z (nm)
H1	-0.1617	-0.1577	-0.1667
H2	0.1795	-0.2054	0.3159
H3	-0.0616	0.3110	-0.2855
H4	0.1158	-0.0103	0.4460
C5	-0.1727	0.1347	-0.3373
H6	-0.2204	0.1800	-0.4230
C7	-0.1386	-0.0555	-0.1934
C8	-0.0494	0.0177	-0.1146
C9	0.0147	-0.0440	0.0035
C10	-0.1999	0.0025	-0.3038
C11	0.0909	-0.0280	0.2335
C12	0.0583	-0.1768	0.0006
H13	0.0474	-0.2343	-0.0904
H14	0.0480	0.2076	-0.0907
C15	0.1171	-0.2345	0.1123
H16	-0.0028	0.1316	0.1258
H17	-0.2693	-0.0552	-0.3632
C18	0.1081	0.0527	0.3581
C19	0.0320	0.0291	0.1211
H20	0.0273	0.1240	0.3712
C21	0.1336	-0.1605	0.2288
H22	0.1506	-0.3372	0.1085
Cl23	0.2594	0.1499	0.3524
C24	-0.0227	0.1504	-0.1492
C25	-0.0838	0.2084	-0.2597

Bonds of each atom but hydrogen, with their lengths:
C5: H6 0.1080, C10 0.1391, C25 0.1391
C7: H1 0.1081, C8 0.1397, C10 0.1390
C8: C7 0.1397, C9 0.1479, C24 0.1397
C9: C8 0.1479, C12 0.1398, C19 0.1395
C10: C5 0.1391, C7 0.1390, H17 0.1080
C11: C18 0.1494, C19 0.1392, C21 0.1393
C12: C9 0.1398, H13 0.1082, C15 0.1388
C15: C12 0.1388, C21 0.1390, H22 0.1081
C18: H4 0.1084, C11 0.1494, H20 0.1086, Cl23 0.1799
C19: C9 0.1395, C11 0.1392, H16 0.1083
C21: H2 0.1082, C11 0.1393, C15 0.1390
Cl23: C18 0.1799
C24: C8 0.1397, H14 0.1081, C25 0.1390
C25: H3 0.1081, C5 0.1391, C24 0.1390

Aromatic bonds: C5:C10, C5:C25, C7:C8, C7:C10, C8:C24, C9:C12, C9:C19, C11:C19, C11:C21, C12:C15, C15:C21, C24:C25

SMILES: ClCc1cccc(-c2ccccc2)c1

Atoms in the order of the SMILES: Cl23, C18, C11, C21, C15, C12, C9, C8, C24, C25, C5, C10, C7, C19

---

atom	x (nm)	y (nm)	z (nm)
C1	0.0848	0.1091	0.1550
H2	0.1466	0.0323	0.1095
H3	0.1013	0.2049	0.1066
N4	0.1234	-0.1773	-0.2606
H5	0.0857	0.1464	-0.1772
C6	0.0672	0.0399	-0.1749
H7	-0.1048	0.1787	-0.0326
C8	-0.0634	0.0739	0.1463
C9	0.0288	-0.2278	-0.1811
H10	0.0153	-0.3351	-0.1855
N11	-0.1057	-0.1651	0.2504
O12	-0.1426	0.1697	0.2119
C13	-0.0503	-0.1514	-0.0961
H14	0.2168	-0.0050	-0.3223
Cl15	0.1351	0.1258	0.3249
C16	-0.0309	-0.0135	-0.0916
C17	0.1407	-0.0451	-0.2566
H18	-0.2158	0.0460	0.0003
C19	-0.1107	0.0749	0.0000
C20	-0.0861	-0.0602	0.2057
H21	-0.1100	0.1785	0.3022
H22	-0.1252	-0.1991	-0.0346

Bonds of each atom but hydrogen, with their lengths:
C1: H2 0.1086, H3 0.1086, C8 0.1526, Cl15 0.1780
N4: C9 0.1335, C17 0.1334
C6: H5 0.1081, C16 0.1393, C17 0.1389
C8: C1 0.1526, O12 0.1405, C19 0.1538, C20 0.1484
C9: N4 0.1335, H10 0.1082, C13 0.1390
N11: C20 0.1157
O12: C8 0.1405, H21 0.0964
C13: C9 0.1390, C16 0.1393, H22 0.1080
Cl15: C1 0.1780
C16: C6 0.1393, C13 0.1393, C19 0.1502
C17: N4 0.1334, C6 0.1389, H14 0.1082
C19: H7 0.1090, C8 0.1538, C16 0.1502, H18 0.1090
C20: C8 0.1484, N11 0.1157

Triple bond: N11#C20
Aromatic bonds: N4:C9, N4:C17, C6:C16, C6:C17, C9:C13, C13:C16

SMILES: N#C[C@@](O)(CCl)Cc1ccncc1

Atoms in the order of the SMILES: N11, C20, C8, O12, C1, Cl15, C19, C16, C13, C9, N4, C17, C6

---

atom	x (nm)	y (nm)	z (nm)
H1	-0.4276	-0.0895	-0.0763
H2	0.3210	0.2560	0.0072
H3	-0.0304	0.1096	0.0019
O4	-0.2328	-0.0437	-0.0478
H5	-0.1337	-0.0707	0.1318
C6	-0.0039	0.0060	-0.0222
C7	-0.1174	-0.0824	0.0240
C8	-0.3437	-0.1249	-0.0170
C9	0.2453	0.0531	0.0001
H10	-0.0740	0.0003	-0.2013
H11	0.1484	0.2459	-0.0241
C12	0.1265	-0.0313	0.0453
H13	0.3350	0.0144	0.0488
H14	0.1135	-0.0213	0.1534
H15	0.1469	-0.1366	0.0244
H16	-0.3692	-0.1178	0.0891
H17	-0.3239	-0.2296	-0.0414
H18	0.2593	0.0398	-0.1071
C19	0.2302	0.2011	0.0321
O20	0.0136	-0.0072	-0.1624
H21	-0.0937	-0.1875	0.0031
H22	0.2101	0.2164	0.1383

Bonds of each atom but hydrogen, with their lengths:
O4: C7 0.1413, C8 0.1409
C6: H3 0.1096, C7 0.1511, C12 0.1515, O20 0.1419
C7: O4 0.1413, H5 0.1097, C6 0.1511, H21 0.1097
C8: H1 0.1087, O4 0.1409, H16 0.1094, H17 0.1093
C9: C12 0.1526, H13 0.1092, H18 0.1089, C19 0.1522
C12: C6 0.1515, C9 0.1526, H14 0.1093, H15 0.1093
C19: H2 0.1090, C9 0.1522, H11 0.1089, H22 0.1092
O20: C6 0.1419, H10 0.0961

C6 [C@@H]: H3, O20, C7 clockwise seen from C12

SMILES: CCC[C@@H](O)COC

Atoms in the order of the SMILES: C19, C9, C12, C6, O20, C7, O4, C8